# Conformers (calculated, isolated molecules, atoms numbered as in the SMILES, hydrogens last, from a machine-learned potential, ±0.4 kJ/mol)

## CC(=O)Nc1cscc1C(=O)O[C@@H]1CCC[C@H](F)[C@H]1C

conformer  shape                                                                                                                                                                                                   energy above the lowest (kJ/mol)
1          C1-C2-N4-C5 178°; C2-N4-C5-C6 0°; C8-C9-C10-O11 -180°; C9-C10-O12-C13 179°; C10-O12-C13-C14 -84°; O12 on C13 equatorial; F18 on C17 equatorial; C20 on C19 equatorial; hydrogen bond N4-H···O11 1.96 Å  0.00
2          C1-C2-N4-C5 179°; C2-N4-C5-C6 0°; C8-C9-C10-O11 179°; C9-C10-O12-C13 178°; C10-O12-C13-C14 -82°; hydrogen bond N4-H···O11 1.96 Å                                                                        21.61
3          C1-C2-N4-C5 0°; C2-N4-C5-C6 16°; C8-C9-C10-O11 174°; C9-C10-O12-C13 -180°; C10-O12-C13-C14 -130°; O12 on C13 equatorial; F18 on C17 equatorial; C20 on C19 equatorial; hydrogen bond N4-H···O11 1.96 Å  28.05
4          C1-C2-N4-C5 179°; C2-N4-C5-C6 1°; C8-C9-C10-O11 179°; C9-C10-O12-C13 179°; C10-O12-C13-C14 -80°; hydrogen bond N4-H···O11 1.96 Å                                                                        29.17
5          C1-C2-N4-C5 177°; C2-N4-C5-C6 1°; C8-C9-C10-O11 179°; C9-C10-O12-C13 180°; C10-O12-C13-C14 -128°; hydrogen bond N4-H···O11 1.96 Å                                                                       29.24

## CC(=O)Nc1cscc1[C@@H](N)Nc1ccc(C(N)=O)cn1

conformer  shape                                                                                                                             energy above the lowest (kJ/mol)
1          C1-C2-N4-C5 -173°; C2-N4-C5-C6 4°; C8-C9-C10-N11 134°; C9-C10-N11-H29 -60°; C9-C10-N12-C13 173°; hydrogen bond N4-H···N11 2.06 Å  0.00
2          C1-C2-N4-C5 -179°; C2-N4-C5-C6 5°; C8-C9-C10-N11 -21°; C9-C10-N11-H29 -51°; C9-C10-N12-C13 109°; hydrogen bond N4-H···N21 2.04 Å  1.95
3          C1-C2-N4-C5 -179°; C2-N4-C5-C6 -7°; C8-C9-C10-N11 -10°; C9-C10-N11-H29 63°; C9-C10-N12-C13 114°; hydrogen bond N4-H···N21 2.07 Å  9.10
4          C1-C2-N4-C5 -179°; C2-N4-C5-C6 8°; C8-C9-C10-N11 135°; C9-C10-N11-H29 -58°; C9-C10-N12-C13 68°; hydrogen bond N4-H···N11 2.11 Å   10.15